**Bond strengths of CC(=O)NN1CCC(F)CC1=O, computed (gas phase, 298.15 K, ±2 kJ/mol)**

bond: radicals formed | bond dissociation enthalpy (kJ/mol)
C-F: CC(=O)NN1CC[CH]CC1=O + [F] | 480
C-H: CC(=O)NN1C[CH]C(F)CC1=O + [H] | 425
C-H: CC(=O)NN1CC[C](F)CC1=O + [H] | 416
C-H: [CH2]C(=O)NN1CCC(F)CC1=O + [H] | 415
C-H: CC(=O)NN1CCC(F)[CH]C1=O + [H] | 403
N-H: CC(=O)[N]N1CCC(F)CC1=O + [H] | 403
C-H: CC(=O)NN1[CH]CC(F)CC1=O + [H] | 394
C-C: [CH3] + O=[C]NN1CCC(F)CC1=O | 375
N-N: CC([NH])=O + O=C1CC(F)CC[N]1 | 344
C-N: C[C]=O + [NH]N1CCC(F)CC1=O | 318